Computed dissociation curves (gas phase, molecules kept rigid in the shapes that they have in contact, zero with the same shapes far apart, from a machine-learned potential, ±0.4 kJ/mol)

**C[P@@H][C@@H]1CO1 and fluoroform, FC(F)F, O···C**

distance (Å): energy (kJ/mol)
- 2.63: -5.8
- 2.83: -16.8
- 3.03: -19.2
- 3.23: -18.0
- 3.43: -15.5
- 3.73: -11.8
- 4.03: -8.7
- 4.53: -5.4
- 5.03: -3.4
- 6.03: -1.6
- 7.03: -0.8
- 9.03: -0.3

**acetaldehyde, CC=O and carbon dioxide, O=C=O, O···C**

- 2.40: -2.9
- 2.60: -12.3
- 2.80: -14.2
- 3.00: -13.2
- 3.20: -11.2
- 3.50: -8.2
- 3.80: -5.8
- 4.30: -3.3
- 4.80: -2.0
- 5.80: -0.8
- 6.80: -0.4
- 8.80: -0.1

**N=CCBr and bromomethane, CBr, C···Br**

- 3.26: -9.2
- 3.46: -15.1
- 3.66: -16.5
- 3.86: -15.7
- 4.06: -14.0
- 4.36: -11.0
- 4.66: -8.4
- 5.16: -5.3
- 5.66: -3.3
- 6.66: -1.5
- 7.66: -0.8
- 9.66: -0.3

**O=C(O)NCl and hydrogen chloride, Cl, H···Cl**

- 1.97: -17.7
- 2.17: -31.0
- 2.37: -33.9
- 2.57: -32.3
- 2.77: -28.8
- 3.07: -22.7
- 3.37: -17.3
- 3.87: -10.7
- 4.37: -6.8
- 5.37: -3.1
- 6.37: -1.5
- 8.37: -0.6

**C=C[C@@H]1CO1 and trimethylamine, CN(C)C, C···N**

- 2.96: -7.4
- 3.16: -16.6
- 3.36: -18.7
- 3.56: -17.6
- 3.76: -15.3
- 4.06: -11.6
- 4.36: -8.5
- 4.86: -5.0
- 5.36: -3.0
- 6.36: -1.2
- 7.36: -0.6
- 9.36: -0.2

**hydrogen chloride, Cl and carbon disulfide, S=C=S, Cl···S**

- 3.53: -2.4
- 3.73: -6.7
- 3.93: -7.7
- 4.13: -7.2
- 4.33: -6.2
- 4.63: -4.7
- 4.93: -3.4
- 5.43: -1.9
- 5.93: -1.2
- 6.93: -0.4
- 7.93: -0.2
- 9.93: -0.1